**Computed enthalpies of isomers (gas phase, 298.15 K, ±1.4 kJ/mol)**

**C16H19F2N5**

isomer: enthalpy above the lowest of these (kJ/mol)
CC(C)(C)c1cnc(/N=C/NCc2cccc(C(F)F)n2)nc1: 0
CC(C)(C)c1cnc(/N=C\NCc2cccc(C(F)F)n2)nc1: 9

**C14H21N7O2S**

CC(C)(CS)c1cc(/N=N/[C@H]2CC[C@@]2(N)COc2cnno2)[nH]n1: 0
CC(C)(CS)c1cc(/N=N/[C@H]2CC[C@]2(N)COc2cnno2)[nH]n1: 8

**C6H13N3O2Si**

C[Si](C)(C)COc1onnc1N: 0
C[Si](C)(C)[C@](N)(C#N)C[N+](=O)[O-]: 50
C[Si](C)(C)COCc1nnon1: 82